**Conformers of CS/C=C/C(=O)CN(C)C, calculated (gas phase, atoms numbered as in the SMILES, hydrogens last, machine-learned potential, ±0.004 eV)**

conformer,shape,relative energy (eV)
1,C1-S2-C3-C4 -179°; C3-C4-C5-O6 1°; C4-C5-C7-N8 40°; C5-C7-N8-C9 -169°,0.000
2,C1-S2-C3-C4 176°; C3-C4-C5-O6 0°; C4-C5-C7-N8 36°; C5-C7-N8-C9 -169°,0.001
3,C1-S2-C3-C4 176°; C3-C4-C5-O6 -179°; C4-C5-C7-N8 54°; C5-C7-N8-C9 -177°,0.028
4,C1-S2-C3-C4 180°; C3-C4-C5-O6 0°; C4-C5-C7-N8 180°; C5-C7-N8-C9 -65°,0.061